**Calculated bonds broken and formed (gas phase, 298.15 K, bond dissociation enthalpies in kJ/mol, ±2 kJ/mol)**

CCCC(O)(C#N)OC + CCl (chloromethane) -> CCC(O)(C#N)OC + CCCl (chloroethane); broken C-C in CCCC(O)(C#N)OC 383.0, C-Cl in CCl (chloromethane) 349.7; formed C-C in CCC(O)(C#N)OC 387.4, C-Cl in CCCl (chloroethane) 354.2; ΔH 732.7 - 741.6 = -8.9 kJ/mol

O=C(O)c1nc(O)ns1 + O (water) -> OO (hydrogen peroxide) + O=C(O)c1ncns1; broken O-C in O=C(O)c1nc(O)ns1 496.6, O-H in O (water) 496.4; formed O-O in OO (hydrogen peroxide) 209.5, C-H in O=C(O)c1ncns1 480.3; ΔH 993.0 - 689.8 = 303.2 kJ/mol

C=CC1NC1C=O + S (hydrogen sulfide) -> O=CS + C=CC1CN1; broken C-C in C=CC1NC1C=O 384.5, S-H in S (hydrogen sulfide) 380.5; formed C-S in O=CS 309.2, C-H in C=CC1CN1 438.5; ΔH 765.0 - 747.7 = 17.3 kJ/mol